Conformers (calculated, gas phase, atoms numbered as in the SMILES, hydrogens last, from a machine-learned potential, ±0.1 kcal/mol)

**C=C/C=C(/C(=O)c1ccco1)c1ccc(C)cc1**

| conformer | shape | energy above the lowest (kcal/mol) |
| --- | --- | --- |
| 1 | C1-C2-C3-C4 176°; C3-C4-C5-O6 -25°; C4-C5-C7-C8 -9°; C3-C4-C12-C13 -57° | 0.00 |
| 2 | C1-C2-C3-C4 178°; C3-C4-C5-O6 -143°; C4-C5-C7-C8 -168°; C3-C4-C12-C13 122° | 0.76 |
| 3 | C1-C2-C3-C4 179°; C3-C4-C5-O6 -144°; C4-C5-C7-C8 -168°; C3-C4-C12-C13 121° | 0.79 |
| 4 | C1-C2-C3-C4 178°; C3-C4-C5-O6 -134°; C4-C5-C7-C8 17°; C3-C4-C12-C13 127° | 0.96 |

**C=C/C=C(\C(=O)c1ccco1)c1ccc(C)cc1**

| conformer | shape | energy above the lowest (kcal/mol) |
| --- | --- | --- |
| 1 | C1-C2-C3-C4 -179°; C3-C4-C5-O6 -53°; C4-C5-C7-C8 173°; C3-C4-C12-C13 -33° | 0.00 |
| 2 | C1-C2-C3-C4 180°; C3-C4-C5-O6 52°; C4-C5-C7-C8 -173°; C3-C4-C12-C13 -145° | 0.00 |
| 3 | C1-C2-C3-C4 179°; C3-C4-C5-O6 111°; C4-C5-C7-C8 -2°; C3-C4-C12-C13 -26° | 1.03 |
| 4 | C1-C2-C3-C4 180°; C3-C4-C5-O6 120°; C4-C5-C7-C8 175°; C3-C4-C12-C13 152° | 1.21 |
| 5 | C1-C2-C3-C4 -180°; C3-C4-C5-O6 121°; C4-C5-C7-C8 173°; C3-C4-C12-C13 -26° | 1.21 |

**C=C/C=C(\C(=O)c1ccco1)c1ccc(Cl)cc1**

| conformer | shape | energy above the lowest (kcal/mol) |
| --- | --- | --- |
| 1 | C1-C2-C3-C4 -180°; C3-C4-C5-O6 -52°; C4-C5-C7-C8 -6°; C3-C4-C12-C13 -35° | 0.00 |
| 2 | C1-C2-C3-C4 -180°; C3-C4-C5-O6 107°; C4-C5-C7-C8 -1°; C3-C4-C12-C13 -146° | 0.27 |
| 3 | C1-C2-C3-C4 180°; C3-C4-C5-O6 104°; C4-C5-C7-C8 1°; C3-C4-C12-C13 -148° | 0.28 |
| 4 | C1-C2-C3-C4 -179°; C3-C4-C5-O6 110°; C4-C5-C7-C8 177°; C3-C4-C12-C13 34° | 0.35 |
| 5 | C1-C2-C3-C4 180°; C3-C4-C5-O6 113°; C4-C5-C7-C8 -3°; C3-C4-C12-C13 154° | 0.85 |